# Conformers of C=CN1CCC(N)CC1 (computed, isolated molecules, atoms numbered as in the SMILES, hydrogens last, machine-learned potential, ±0.4 kJ/mol)

conformer: shape | relative energy (kJ/mol)
- 1: C1-C2-N3-C4 144°; C5-C6-N7-H18 -61° | 0.00
- 2: C1-C2-N3-C4 144°; C5-C6-N7-H18 -180° | 0.33
- 3: C1-C2-N3-C4 -144°; C5-C6-N7-H18 -61° | 0.45
- 4: C1-C2-N3-C4 -11°; C5-C6-N7-H18 -60° | 4.24
- 5: C1-C2-N3-C4 -155°; C5-C6-N7-H18 -172° | 20.73